Isomers, calculated (gas phase, 298.15 K)

C7H15NOS (±0.8 kJ/mol)

{"isomer": "CS[C@@H]1CCC[C@@H](CO)N1", "enthalpy_above_the_lowest_of_these_kj_per_mol": 4}
{"isomer": "CS[C@@H]1CCC[C@H](CO)N1", "enthalpy_above_the_lowest_of_these_kj_per_mol": 0}

C12H19N3O2S (±1.2 kJ/mol)

{"isomer": "CN[C@@H]1c2nc[nH]c2[C@@H](OC)[C@@H]2O[C@H](SC)C[C@@H]21", "enthalpy_above_the_lowest_of_these_kj_per_mol": 6}
{"isomer": "CN[C@@H]1c2nc[nH]c2[C@@H](OC)[C@@H]2O[C@@H](SC)C[C@H]21", "enthalpy_above_the_lowest_of_these_kj_per_mol": 0}
{"isomer": "CN[C@@H]1c2nc[nH]c2[C@@H](OC)[C@@H]2O[C@@H](SC)C[C@@H]21", "enthalpy_above_the_lowest_of_these_kj_per_mol": 11}
{"isomer": "CN[C@@H]1c2nc[nH]c2[C@@H](OC)[C@H]2O[C@H](SC)C[C@H]21", "enthalpy_above_the_lowest_of_these_kj_per_mol": 16}

C10H9FN2 (±1 kJ/mol)

{"isomer": "N#Cc1ccc(/C=N\\CCF)cc1", "enthalpy_above_the_lowest_of_these_kj_per_mol": 24}
{"isomer": "N#Cc1ccc(/C=N/CCF)cc1", "enthalpy_above_the_lowest_of_these_kj_per_mol": 0}

C7H15N (±0.8 kJ/mol)

{"isomer": "CC[C@@H]1CC[C@@H]1CN", "enthalpy_above_the_lowest_of_these_kj_per_mol": 6}
{"isomer": "CC[C@@H]1CC[C@H]1CN", "enthalpy_above_the_lowest_of_these_kj_per_mol": 0}

C17H25N3O3S (±1.4 kJ/mol)

{"isomer": "COc1ccncc1NC(=O)[C@@H]1CCCCN[C@@H]2[C@H]1OC[C@@H]2SC", "enthalpy_above_the_lowest_of_these_kj_per_mol": 9}
{"isomer": "COc1ccncc1NC(=O)[C@@H]1CCCCN[C@@H]2[C@@H]1OC[C@@H]2SC", "enthalpy_above_the_lowest_of_these_kj_per_mol": 0}
{"isomer": "COc1ccncc1NC(=O)[C@@H]1CCCCN[C@H]2[C@@H]1OC[C@H]2SC", "enthalpy_above_the_lowest_of_these_kj_per_mol": 7}
{"isomer": "COc1ccncc1NC(=O)[C@@H]1CCCCN[C@H]2[C@@H]1OC[C@@H]2SC", "enthalpy_above_the_lowest_of_these_kj_per_mol": 15}

C10H12F3N (±3 kJ/mol)

{"isomer": "Nc1ccc(CCCC(F)(F)F)cc1", "enthalpy_above_the_lowest_of_these_kj_per_mol": 0}
{"isomer": "N[C@@H](Cc1ccccc1)CC(F)(F)F", "enthalpy_above_the_lowest_of_these_kj_per_mol": 16}
{"isomer": "FC(F)(F)CNCCc1ccccc1", "enthalpy_above_the_lowest_of_these_kj_per_mol": 55}
{"isomer": "NCCCc1cccc(C(F)(F)F)c1", "enthalpy_above_the_lowest_of_these_kj_per_mol": 36}
{"isomer": "C[C@@H](CN)c1ccc(C(F)(F)F)cc1", "enthalpy_above_the_lowest_of_these_kj_per_mol": 32}
{"isomer": "CC[C@@H](N)c1ccc(C(F)(F)F)cc1", "enthalpy_above_the_lowest_of_these_kj_per_mol": 27}
{"isomer": "NCc1cccc(CCC(F)(F)F)c1", "enthalpy_above_the_lowest_of_these_kj_per_mol": 23}
{"isomer": "CCc1cccc(NCC(F)(F)F)c1", "enthalpy_above_the_lowest_of_these_kj_per_mol": 37}
{"isomer": "Cc1ccc([C@@H](N)CC(F)(F)F)cc1", "enthalpy_above_the_lowest_of_these_kj_per_mol": 13}
{"isomer": "CCCNc1cccc(C(F)(F)F)c1", "enthalpy_above_the_lowest_of_these_kj_per_mol": 40}
{"isomer": "NC[C@@H](CC(F)(F)F)c1ccccc1", "enthalpy_above_the_lowest_of_these_kj_per_mol": 28}
{"isomer": "NCCCc1ccc(C(F)(F)F)cc1", "enthalpy_above_the_lowest_of_these_kj_per_mol": 36}

C11H11NS (±2 kJ/mol)

{"isomer": "CCc1nc(-c2ccccc2)cs1", "enthalpy_above_the_lowest_of_these_kj_per_mol": 2}
{"isomer": "CCc1csc(-c2ccccc2)n1", "enthalpy_above_the_lowest_of_these_kj_per_mol": 0}
{"isomer": "NCc1ccc(-c2ccccc2)s1", "enthalpy_above_the_lowest_of_these_kj_per_mol": 38}
{"isomer": "Cc1nc(Cc2ccccc2)cs1", "enthalpy_above_the_lowest_of_these_kj_per_mol": 7}
{"isomer": "Cc1csc(Cc2ccccc2)n1", "enthalpy_above_the_lowest_of_these_kj_per_mol": 9}
{"isomer": "NCc1cscc1-c1ccccc1", "enthalpy_above_the_lowest_of_these_kj_per_mol": 41}

C10H11NO3S (±3 kJ/mol)

{"isomer": "CSc1ccc(NC(C)=O)c(C(=O)O)c1", "enthalpy_above_the_lowest_of_these_kj_per_mol": 0}
{"isomer": "CSc1cccc(NC(=O)CC(=O)O)c1", "enthalpy_above_the_lowest_of_these_kj_per_mol": 17}
{"isomer": "CC(=O)Oc1cccc(C(=O)NCS)c1", "enthalpy_above_the_lowest_of_these_kj_per_mol": 55}
{"isomer": "COc1cccc2cc(S(C)(=O)=O)[nH]c12", "enthalpy_above_the_lowest_of_these_kj_per_mol": 182}
{"isomer": "CS(=O)(=O)[C@@H]1NC(=O)[C@H]1c1ccccc1", "enthalpy_above_the_lowest_of_these_kj_per_mol": 177}